# Conformers, calculated (isolated molecules, atoms numbered as in the SMILES, hydrogens last, machine-learned potential, ±0.1 kcal/mol)

## OC[P@H]Cc1ccncc1

conformer: shape | relative energy (kcal/mol)
- 1: H11-O1-C2-P3 63°; O1-C2-P3-C4 45°; C2-P3-C4-C5 71°; P3-C4-C5-C6 -97° | 0.00
- 2: H11-O1-C2-P3 -62°; O1-C2-P3-C4 -70°; C2-P3-C4-C5 -51°; P3-C4-C5-C6 93° | 0.42
- 3: H11-O1-C2-P3 64°; O1-C2-P3-C4 48°; C2-P3-C4-C5 -159°; P3-C4-C5-C6 -82° | 1.12
- 4: H11-O1-C2-P3 -171°; O1-C2-P3-C4 -69°; C2-P3-C4-C5 -51°; P3-C4-C5-C6 -86° | 1.22
- 5: H11-O1-C2-P3 -177°; O1-C2-P3-C4 50°; C2-P3-C4-C5 -163°; P3-C4-C5-C6 -85° | 1.38

## CC(C)CN(C)[C@]1([C@H](C)[C@H]2COCc3cccnc32)CS1

- 1: C1-C2-C4-N5 54°; C2-C4-N5-C6 59°; C4-N5-C7-C8 144°; N5-C7-C8-C9 66°; C7-C8-C10-C11 88° | 0.00
- 2: C1-C2-C4-N5 -71°; C2-C4-N5-C6 142°; C4-N5-C7-C8 160°; N5-C7-C8-C9 77°; C7-C8-C10-C11 -62° | 1.83
- 3: C1-C2-C4-N5 -56°; C2-C4-N5-C6 -64°; C4-N5-C7-C8 53°; N5-C7-C8-C9 -171°; C7-C8-C10-C11 68° | 2.62
- 4: C1-C2-C4-N5 70°; C2-C4-N5-C6 -147°; C4-N5-C7-C8 -148°; N5-C7-C8-C9 -170°; C7-C8-C10-C11 80° | 2.75
- 5: C1-C2-C4-N5 177°; C2-C4-N5-C6 105°; C4-N5-C7-C8 -86°; N5-C7-C8-C9 -172°; C7-C8-C10-C11 74° | 3.22

## CC(C)CN(C)[C@]1([C@H](C)[C@@H]2COCc3cccnc32)CS1

- 1: C1-C2-C4-N5 -56°; C2-C4-N5-C6 -74°; C4-N5-C7-C8 -79°; N5-C7-C8-C9 76°; C7-C8-C10-C11 -52° | 0.00
- 2: C1-C2-C4-N5 55°; C2-C4-N5-C6 59°; C4-N5-C7-C8 151°; N5-C7-C8-C9 -77°; C7-C8-C10-C11 -87° | 0.41
- 3: C1-C2-C4-N5 -177°; C2-C4-N5-C6 -104°; C4-N5-C7-C8 -68°; N5-C7-C8-C9 -80°; C7-C8-C10-C11 64° | 0.88
- 4: C1-C2-C4-N5 -58°; C2-C4-N5-C6 -73°; C4-N5-C7-C8 68°; N5-C7-C8-C9 -90°; C7-C8-C10-C11 70° | 4.01
- 5: C1-C2-C4-N5 -177°; C2-C4-N5-C6 78°; C4-N5-C7-C8 -78°; N5-C7-C8-C9 -160°; C7-C8-C10-C11 52° | 5.05

## CC(C)CN(C)[C@]1([C@@H](C)[C@@H]2COCc3cccnc32)CS1

- 1: C1-C2-C4-N5 174°; C2-C4-N5-C6 138°; C4-N5-C7-C8 164°; N5-C7-C8-C9 -174°; C7-C8-C10-C11 -62° | 0.00
- 2: C1-C2-C4-N5 57°; C2-C4-N5-C6 -111°; C4-N5-C7-C8 -67°; N5-C7-C8-C9 175°; C7-C8-C10-C11 -65° | 0.45
- 3: C1-C2-C4-N5 56°; C2-C4-N5-C6 55°; C4-N5-C7-C8 155°; N5-C7-C8-C9 -173°; C7-C8-C10-C11 92° | 1.23
- 4: C1-C2-C4-N5 65°; C2-C4-N5-C6 109°; C4-N5-C7-C8 173°; N5-C7-C8-C9 -178°; C7-C8-C10-C11 -71° | 1.44
- 5: C1-C2-C4-N5 94°; C2-C4-N5-C6 68°; C4-N5-C7-C8 -52°; N5-C7-C8-C9 -179°; C7-C8-C10-C11 -64° | 2.93